# Geometry, calculated (gas phase, Å, at the energy minimum)

## N[C@H]1CSCS1, C3H7NS2

13
C3H7NS2
H 1.912 0.004 1.794
H -1.842 0.656 0.146
H -0.661 1.972 0.388
H 1.820 0.741 0.345
H 0.393 -1.487 -2.217
C 0.049 0.028 0.989
H -0.450 -0.128 1.945
S 0.060 -1.630 0.171
N 1.341 0.618 1.229
C -0.789 0.931 0.099
S -0.181 0.732 -1.587
C -0.323 -1.062 -1.518
H -1.329 -1.376 -1.783

Rotational constants (GHz): 3.079, 2.505, 1.675

## O=C[C@H]1CSCS1, C4H6OS2

13
C4H6OS2
H 2.091 -0.851 1.141
H 0.171 -0.554 -1.948
C -1.458 0.166 0.991
O 0.876 -1.971 -0.014
H 1.711 1.055 -0.388
H -0.053 1.215 -1.957
S -0.009 1.206 1.233
C 0.847 0.426 -0.164
C -0.101 0.314 -1.351
S -1.819 0.115 -0.779
H -2.298 0.626 1.506
H -1.283 -0.834 1.381
C 1.325 -0.912 0.350

Rotational constants (GHz): 2.363, 1.888, 1.410

## S[C@H]1CSCS1, C3H6S3

12
C3H6S3
C 0.465 0.590 0.842
H -1.247 -1.993 0.658
H -1.502 2.101 -0.804
S 0.935 -1.108 1.211
H 0.069 -2.765 -0.256
S -0.640 -0.684 -1.266
H 1.231 1.253 1.240
H 1.380 0.620 -1.099
C 0.382 0.698 -0.670
S -0.259 2.276 -1.271
H -0.496 0.834 1.294
C -0.318 -1.822 0.121

Rotational constants (GHz): 3.551, 1.356, 1.030

## [SiH3][C@H]1CSCS1, C3H8S2Si

14
C3H8S2Si
S 1.323 -0.956 0.130
H 0.752 1.875 -1.688
H 0.377 -3.138 0.571
C 0.167 0.386 0.535
C -1.195 -0.006 -0.020
H 0.098 0.473 1.620
H -1.212 0.055 -1.109
H -1.990 0.618 0.388
H -0.005 3.110 0.241
H 2.223 2.203 0.202
H 0.060 -2.600 -1.096
C 0.091 -2.295 -0.053
Si 0.828 1.980 -0.220
S -1.516 -1.708 0.499

Rotational constants (GHz): 3.478, 1.331, 1.019